## Torsional energies (calculated, gas phase, the rest relaxed at each angle, atoms numbered as in the SMILES, hydrogens last, from a machine-learned potential, ±0.4 kJ/mol)

### CC(C)/C=C/S

| C1-C2-C4-C5 angle (degrees) | energy (kJ/mol) |
| --- | --- |
| 0 | 1.1 |
| 15 | 2.1 |
| 30 | 4.5 |
| 45 | 8.7 |
| 60 | 9.2 |
| 75 | 6.9 |
| 90 | 1.8 |
| 105 | 0.8 |
| 120 | 0.0 |
| 135 | 1.2 |
| 150 | 4.1 |
| 165 | 7.5 |
| 180 | 9.3 |
| 195 | 7.5 |
| 210 | 4.1 |
| 225 | 1.2 |
| 240 | 0.0 |
| 255 | 0.8 |
| 270 | 1.8 |
| 285 | 6.9 |
| 300 | 9.2 |
| 315 | 8.7 |
| 330 | 4.5 |
| 345 | 2.1 |

### CS(=O)(=O)c1cccnc1

| C1-S2-C5-C6 angle (degrees) | energy (kJ/mol) |
| --- | --- |
| 0 | 17.6 |
| 15 | 16.8 |
| 30 | 14.2 |
| 45 | 9.7 |
| 60 | 4.8 |
| 75 | 1.4 |
| 90 | 0.0 |
| 105 | 0.4 |
| 120 | 2.6 |
| 135 | 6.2 |
| 150 | 10.2 |
| 165 | 12.9 |
| 180 | 13.7 |
| 195 | 12.9 |
| 210 | 10.2 |
| 225 | 6.2 |
| 240 | 2.6 |
| 255 | 0.4 |
| 270 | 0.0 |
| 285 | 1.4 |
| 300 | 4.8 |
| 315 | 9.7 |
| 330 | 14.2 |
| 345 | 16.8 |

### c1ccc(ON2CCCO2)cc1

| C3-C4-O5-N6 angle (degrees) | energy (kJ/mol) |
| --- | --- |
| 0 | 0.0 |
| 15 | 0.1 |
| 30 | 1.7 |
| 45 | 4.5 |
| 60 | 7.1 |
| 75 | 9.3 |
| 90 | 10.5 |
| 105 | 9.6 |
| 120 | 7.6 |
| 135 | 5.1 |
| 150 | 2.1 |
| 165 | 0.2 |
| 180 | 0.0 |
| 195 | 0.2 |
| 210 | 2.1 |
| 225 | 5.1 |
| 240 | 7.6 |
| 255 | 9.6 |
| 270 | 10.5 |
| 285 | 9.3 |
| 300 | 7.1 |
| 315 | 4.5 |
| 330 | 1.7 |
| 345 | 0.1 |

### C=CCN1C=CCC1

| C1-C2-C3-N4 angle (degrees) | energy (kJ/mol) |
| --- | --- |
| 0 | 5.1 |
| 15 | 4.4 |
| 30 | 6.3 |
| 45 | 9.2 |
| 60 | 10.5 |
| 75 | 9.1 |
| 90 | 4.1 |
| 105 | 1.1 |
| 120 | 0.0 |
| 135 | 0.7 |
| 150 | 3.1 |
| 165 | 6.4 |
| 180 | 8.7 |
| 195 | 6.4 |
| 210 | 3.1 |
| 225 | 0.7 |
| 240 | 0.0 |
| 255 | 1.1 |
| 270 | 4.1 |
| 285 | 9.1 |
| 300 | 10.5 |
| 315 | 9.2 |
| 330 | 6.3 |
| 345 | 4.4 |

### CS(=O)(=O)CC=S

| S2-C5-C6-S7 angle (degrees) | energy (kJ/mol) |
| --- | --- |
| 0 | 16.9 |
| 15 | 15.6 |
| 30 | 15.2 |
| 45 | 14.6 |
| 60 | 12.5 |
| 75 | 8.0 |
| 90 | 3.1 |
| 105 | 0.3 |
| 120 | 0.0 |
| 135 | 1.6 |
| 150 | 4.6 |
| 165 | 8.6 |
| 180 | 12.1 |
| 195 | 8.6 |
| 210 | 4.6 |
| 225 | 1.6 |
| 240 | 0.0 |
| 255 | 0.3 |
| 270 | 3.1 |
| 285 | 8.0 |
| 300 | 12.5 |
| 315 | 14.6 |
| 330 | 15.2 |
| 345 | 15.6 |